Computed heats of reaction (gas phase, 298.15 K, machine-learned potential, ±0.02 eV)

reaction                                                                                   type                                                   ΔH (eV)  Gibbs energy of reaction (eV)
C#CCC(N)OC + chlorine, ClCl ⇌ C#CC(Cl)C(N)OC + hydrogen chloride, Cl                       chlorination of a saturated carbon                     -1.094   -1.083
C#CCC(N)OC + chlorine, ClCl ⇌ C#CCC(N)(Cl)OC + hydrogen chloride, Cl                       chlorination of a saturated carbon                     -1.499   -1.458
C#CCC(N)OC + methane, C ⇌ ethylacetylene, C#CCC + COCN                                     exchange of groups with methane                        0.274    0.173
C#CCC(N)OC + methane, C ⇌ acetylene, C#C + CCC(N)OC                                        exchange of groups with methane                        0.285    0.279
CCCC(C)(C)C + chlorine, ClCl ⇌ CCCC(C)(C)CCl + hydrogen chloride, Cl                       chlorination of a saturated carbon                     -1.269   -1.241
CCCC(C)(C)C + methane, C ⇌ ethane, CC + CCCC(C)C                                           exchange of groups with methane                        0.207    0.151
CCCC(C)(C)C + chlorine, ClCl ⇌ CC(Cl)CC(C)(C)C + hydrogen chloride, Cl                     chlorination of a saturated carbon                     -1.314   -1.262
CN(C)CC(=O)CCO + water, O ⇌ CN(C)CC(O)(O)CCO                                               hydration of the carbonyl group                        -0.335   0.181
CN(C)CC(=O)CCO ⇌ CN(C)CC(=O)CC=O + hydrogen, [H][H]                                        loss of hydrogen from the alcohol                      0.832    0.434
CN(C)CC(=O)CCO + methane, C ⇌ CCN(C)C + O=CCCO                                             exchange of groups with methane                        0.404    0.297
CN(C)CC(=O)CCO + chlorine, ClCl ⇌ CN(C)CC(=O)C(Cl)CO + hydrogen chloride, Cl               chlorination of a saturated carbon                     -1.208   -1.168
O=C(O)c1nc(F)co1 + methylamine, CN ⇌ CNC(=O)c1nc(F)co1 + water, O                          condensation of the acid with methylamine              -0.515   -0.505
O=C(O)c1nc(F)co1 ⇌ Fc1cocn1 + carbon dioxide, O=C=O                                        loss of carbon dioxide                                 -0.420   -0.883
O=C(O)c1nc(F)co1 + methanol, CO ⇌ COC(=O)c1nc(F)co1 + water, O                             esterification with methanol                           -0.224   -0.186
O=C(O)c1nc(F)co1 + nitric acid, O[N+](=O)[O-] ⇌ O=C(O)c1nc(F)c([N+](=O)[O-])o1 + water, O  nitration of the aromatic ring with nitric acid        -0.758   -0.716
NCC(N)CC(=O)O + methane, C ⇌ CC(N)CC(=O)O + methylamine, CN                                exchange of groups with methane                        0.278    0.152
NCC(N)CC(=O)O ⇌ CC(N)CN + carbon dioxide, O=C=O                                            loss of carbon dioxide                                 -0.198   -0.696
NCC(N)CC(=O)O + methylamine, CN ⇌ CNC(=O)CC(N)CN + water, O                                condensation of the acid with methylamine              -0.288   -0.283
NCC(N)CC(=O)O + methanol, CO ⇌ COC(=O)CC(N)CN + water, O                                   esterification with methanol                           -0.148   -0.126
CCC(=O)SCC1CC1 + chlorine, ClCl ⇌ O=C(CCCl)SCC1CC1 + hydrogen chloride, Cl                 chlorination of a saturated carbon                     -1.165   -1.126
CCC(=O)SCC1CC1 + hydrogen, [H][H] ⇌ CCCCSC(=O)CC                                           opening of the three-membered ring with hydrogen       -1.570   -1.239
CCC(=O)SCC1CC1 + hydrogen, [H][H] ⇌ CCC(=O)SCC(C)C                                         opening of the three-membered ring with hydrogen       -1.653   -1.309
CCC(=O)SCC1CC1 + methane, C ⇌ methylcyclopropane, CC1CC1 + CCC(=O)SC                       exchange of groups with methane                        0.172    0.063
O=COCF + chlorine, ClCl ⇌ O=COC(F)Cl + hydrogen chloride, Cl                               chlorination of a saturated carbon                     -1.215   -1.193
O=COCF + hydrogen peroxide, OO ⇌ O=C(O)OCF + water, O                                      oxidation of the C(=O)-H group with hydrogen peroxide  -3.539   -3.481
O=COCF + water, O ⇌ formic acid, O=CO + OCF                                                hydrolysis of the C(=O)-O bond                         -0.032   -0.079
N#CCSC[N+](=O)[O-] + chlorine, ClCl ⇌ N#CC(Cl)SC[N+](=O)[O-] + hydrogen chloride, Cl       chlorination of a saturated carbon                     -0.906   -0.883
N#CCSC[N+](=O)[O-] + chlorine, ClCl ⇌ N#CCSC(Cl)[N+](=O)[O-] + hydrogen chloride, Cl       chlorination of a saturated carbon                     -0.907   -0.883
N#CCSC[N+](=O)[O-] + 3 hydrogen, [H][H] ⇌ N#CCSCN + 2 water, O                             reduction of the nitro group with hydrogen             -4.683   -4.548
N#CCSC[N+](=O)[O-] + methane, C ⇌ hydrogen cyanide, C#N + CCSC[N+](=O)[O-]                 exchange of groups with methane                        0.247    0.219